# Enthalpies of isomers (calculated, gas phase, 298.15 K, machine-learned potential, ±2 kJ/mol)

## C7H11F

isomer,ΔH relative to the lowest isomer listed (kJ/mol)
FC[C@H]1C=CCCC1,0.0
CC(C)(C)CC#CF,182.3

## C11H16FN

isomer,ΔH relative to the lowest isomer listed (kJ/mol)
CC(C)[C@H](F)Cc1ccc(N)cc1,0.0
CC(C)C[C@H](F)c1ccc(N)cc1,5.2
NC[C@H](CCF)Cc1ccccc1,46.3
CC(C)(C)c1cccc(NCF)c1,16.7
CC(C)(C)CNc1cccc(F)c1,27.7
CN(C)C[C@H](F)Cc1ccccc1,76.5
NC[C@H](CF)CCc1ccccc1,47.9
CC[C@H](CN)Cc1ccc(F)cc1,37.4
CC(C)C[C@H](N)c1ccc(F)cc1,26.6

## C9H13ClSi

isomer,ΔH relative to the lowest isomer listed (kJ/mol)
Cc1ccc(C[SiH2]CCl)cc1,84.6
C[Si](C)(C)c1cccc(Cl)c1,0.0